Reaction enthalpies from bond strengths, calculated (isolated molecules, 298.15 K, bond dissociation enthalpies in kcal/mol, ±0.5 kcal/mol):

CCOC(=O)CBr + chloromethane, CCl -> methane, C + CC(Cl)OC(=O)CBr: ΔH -5.9 kcal/mol
  broken: H-C in CCOC(=O)CBr 98.1, C-Cl in chloromethane, CCl 83.6
  formed: H-C in methane, C 104.7, C-Cl in CC(Cl)OC(=O)CBr 82.9